Conformers (calculated, isolated molecules, atoms numbered as in the SMILES, hydrogens last, ±0.004 eV)

CO/N=C/c1nnncc1NC[C@@H]1C[C@H]1C(=O)N[C@H]1CCNC1:

conformer	shape	ΔE (eV)
1	C1-O2-N3-C4 -180°; N3-C4-C5-N6 179°; C9-C10-N11-C12 0°; C10-N11-C12-C13 175°; N11-C12-C13-C14 146°; hydrogen bond N11-H···N3 1.95 Å	0.000
2	C1-O2-N3-C4 -180°; N3-C4-C5-N6 -179°; C9-C10-N11-C12 3°; C10-N11-C12-C13 63°; N11-C12-C13-C14 86°; hydrogen bond N11-H···N3 1.99 Å	0.008
3	C1-O2-N3-C4 -177°; N3-C4-C5-N6 -180°; C9-C10-N11-C12 -6°; C10-N11-C12-C13 176°; N11-C12-C13-C14 148°; hydrogen bond N11-H···N3 1.99 Å	0.095
4	C1-O2-N3-C4 179°; N3-C4-C5-N6 180°; C9-C10-N11-C12 10°; C10-N11-C12-C13 87°; N11-C12-C13-C14 -87°; hydrogen bond N11-H···N3 1.96 Å	0.212

CO/N=C/n1ccnc1:

conformer	shape	ΔE (eV)
1	C1-O2-N3-C4 -180°; N3-C4-N5-C6 0°	0.000
2	C1-O2-N3-C4 179°; N3-C4-N5-C6 180°	0.035

CON/C(=N\O)N(Nc1nc(C)ns1)C(=O)OC:

conformer	shape	ΔE (eV)
1	C1-O2-N3-C4 129°; O2-N3-C4-N5 156°; C4-N5-O6-H23 -177°; N3-C4-N7-N8 87°; C4-N7-N8-C9 125°	0.000
2	C1-O2-N3-C4 141°; O2-N3-C4-N5 148°; C4-N5-O6-H23 -172°; N3-C4-N7-N8 150°; C4-N7-N8-C9 -80°	0.020
3	C1-O2-N3-C4 124°; O2-N3-C4-N5 -48°; C4-N5-O6-H23 -174°; N3-C4-N7-N8 157°; C4-N7-N8-C9 -83°; hydrogen bond N3-H···O16 1.93 Å	0.095
4	C1-O2-N3-C4 -126°; O2-N3-C4-N5 51°; C4-N5-O6-H23 -179°; N3-C4-N7-N8 -174°; C4-N7-N8-C9 -79°; hydrogen bond N3-H···O16 1.84 Å	0.179